Bond dissociation enthalpies, computed (isolated molecules, 298.15 K, from a machine-learned potential, ±0.6 kcal/mol):

c1ncc(NCC2CCSCC3CCCCCC3C2)o1:

bond,radicals formed,bond dissociation enthalpy (kcal/mol)
C-H,[c]1ncc(NCC2CCSCC3CCCCCC3C2)o1 + [H],119.2
C-H,[c]1ncoc1NCC1CCSCC2CCCCCC2C1 + [H],119.0
C-N,[c]1cnco1 + [NH]CC1CCSCC2CCCCCC2C1,109.1
C-H,[CH]1CSCC2CCCCCC2CC1CNc1cnco1 + [H],97.5
C-H,[CH]1CCCC2CC(CNc3cnco3)CCSCC2C1 + [H],96.7
C-H,[CH]1CCC2CSCCC(CNc3cnco3)CC2CC1 + [H],96.7
C-H,[CH]1CCCCC2CC(CNc3cnco3)CCSCC12 + [H],96.5
C-H,[CH]1CCCC2CSCCC(CNc3cnco3)CC2C1 + [H],95.9
C-H,[CH]1CCCCC2CSCCC(CNc3cnco3)CC12 + [H],95.4
C-H,[CH]1C(CNc2cnco2)CCSCC2CCCCCC12 + [H],94.0
C-H,c1ncc(NC[C]2CCSCC3CCCCCC3C2)o1 + [H],94.0
C-H,[CH](Nc1cnco1)C1CCSCC2CCCCCC2C1 + [H],92.6
C-H,[CH]1SCCC(CNc2cnco2)CC2CCCCCC12 + [H],91.8
C-H,c1ncc(NCC2CCSCC3CCCCC[C]3C2)o1 + [H],91.5
C-H,c1ncc(NCC2CCSC[C]3CCCCCC3C2)o1 + [H],90.3
C-H,[CH]1CC(CNc2cnco2)CC2CCCCCC2CS1 + [H],89.2
N-H,c1ncc([N]CC2CCSCC3CCCCCC3C2)o1 + [H],78.3
C-C,[CH2]Nc1cnco1 + [CH]1CCSCC2CCCCCC2C1,76.3
C-N,[NH]c1cnco1 + [CH2]C1CCSCC2CCCCCC2C1,63.7

COC(=O)c1cccc(O)c1C1CC1:

bond,radicals formed,bond dissociation enthalpy (kcal/mol)
C-H,COC(=O)c1cc[c]c(O)c1C1CC1 + [H],114.7
C-H,COC(=O)c1[c]ccc(O)c1C1CC1 + [H],114.2
C-H,COC(=O)c1c[c]cc(O)c1C1CC1 + [H],113.0
C-C,COC(=O)c1[c]c(O)ccc1 + [CH]1CC1,112.4
C-O,COC(=O)c1ccc[c]c1C1CC1 + [OH],112.0
C-H,COC(=O)c1cccc(O)c1C1[CH]C1 + [H],108.4
C-C,CO[C]=O + Oc1ccc[c]c1C1CC1,105.0
C-H,[CH2]OC(=O)c1cccc(O)c1C1CC1 + [H],99.1
C-O,C[O] + O=[C]c1cccc(O)c1C1CC1,98.8
C-H,COC(=O)c1cccc(O)c1[C]1CC1 + [H],96.6
O-H,COC(=O)c1cccc([O])c1C1CC1 + [H],88.3
C-O,[CH3] + [O]C(=O)c1cccc(O)c1C1CC1,86.2

OCc1ncccc1F:

bond,radicals formed,bond dissociation enthalpy (kcal/mol)
C-F,OCc1[c]cccn1 + [F],125.4
C-H,OCc1ncc[c]c1F + [H],115.0
C-H,OCc1nc[c]cc1F + [H],114.0
C-H,OCc1n[c]ccc1F + [H],109.6
O-H,[O]Cc1ncccc1F + [H],108.8
C-C,[CH2]O + Fc1[c]nccc1,98.5
C-O,[OH] + [CH2]c1ncccc1F,84.1
C-H,O[CH]c1ncccc1F + [H],79.6

ON=C(CC1CCC1)OC(F)(F)F:

bond,radicals formed,bond dissociation enthalpy (kcal/mol)
C-F,ON=C(CC1CCC1)O[C](F)F + [F],126.6
C-O,ON=[C]CC1CCC1 + [O]C(F)(F)F,103.4
C-C,ON=[C]OC(F)(F)F + [CH2]C1CCC1,102.5
C-H,ON=C(CC1[CH]CC1)OC(F)(F)F + [H],100.5
C-H,ON=C(CC1C[CH]C1)OC(F)(F)F + [H],100.2
C-H,ON=C(C[C]1CCC1)OC(F)(F)F + [H],98.7
O-H,[O]N=C(CC1CCC1)OC(F)(F)F + [H],88.7
C-H,ON=C([CH]C1CCC1)OC(F)(F)F + [H],87.3
C-C,[CH2]C(=NO)OC(F)(F)F + [CH]1CCC1,80.1
C-O,[O]C(CC1CCC1)=NO + F[C](F)F,69.7
N-O,[OH] + [N]=C(CC1CCC1)OC(F)(F)F,62.5

CC(=O)c1cccc(C(=O)O)n1:

bond,radicals formed,bond dissociation enthalpy (kcal/mol)
C-H,CC(=O)c1cc[c]c(C(=O)O)n1 + [H],116.2
C-H,CC(=O)c1[c]ccc(C(=O)O)n1 + [H],115.9
C-H,CC(=O)c1c[c]cc(C(=O)O)n1 + [H],112.9
C-O,CC(=O)c1cccc([C]=O)n1 + [OH],112.0
O-H,CC(=O)c1cccc(C([O])=O)n1 + [H],112.0
C-C,CC(=O)c1ccc[c]n1 + O=[C]O,101.8
C-H,[CH2]C(=O)c1cccc(C(=O)O)n1 + [H],96.0
C-C,C[C]=O + O=C(O)c1ccc[c]n1,94.6
C-C,[CH3] + O=[C]c1cccc(C(=O)O)n1,88.7

O=C(CC1CC1)N=CCl:

bond,radicals formed,bond dissociation enthalpy (kcal/mol)
C-H,O=C(CC1[CH]C1)N=CCl + [H],109.4
C-H,O=C(C[C]1CC1)N=CCl + [H],107.2
C-H,O=C(CC1CC1)N=[C]Cl + [H],100.1
C-C,[CH2]C(=O)N=CCl + [CH]1CC1,94.3
C-H,O=C([CH]C1CC1)N=CCl + [H],89.1
C-Cl,[CH]=NC(=O)CC1CC1 + [Cl],86.6
C-N,O=[C]CC1CC1 + [N]=CCl,80.1
C-C,O=[C]N=CCl + [CH2]C1CC1,71.6